Bond strengths, calculated (gas phase, 298.15 K, from a machine-learned potential, ±0.03 eV)

CSc1cc(C=O)nc(C(N)=O)n1:

bond	radicals formed	bond dissociation enthalpy (eV)
C-S	[CH3] + NC(=O)c1nc([S])cc(C=O)n1	3.426
C-S	C[S] + NC(=O)c1n[c]cc(C=O)n1	3.784
C-C	CSc1c[c]nc(C(N)=O)n1 + [CH]=O	4.012
C-C	CSc1cc(C=O)n[c]n1 + N[C]=O	4.204
C-N	CSc1cc(C=O)nc([C]=O)n1 + [NH2]	4.458
C-H	[CH2]Sc1cc(C=O)nc(C(N)=O)n1 + [H]	4.142
C-H	CSc1[c]c(C=O)nc(C(N)=O)n1 + [H]	5.072
C-H	CSc1cc([C]=O)nc(C(N)=O)n1 + [H]	4.049
N-H	CSc1cc(C=O)nc(C([NH])=O)n1 + [H]	5.028

NC(=O)C1CCC(S(=O)(=O)NC2Cc3nonc32)O1:

bond	radicals formed	bond dissociation enthalpy (eV)
C-N	[NH2] + O=[C]C1CCC(S(=O)(=O)NC2Cc3nonc32)O1	4.509
C-C	N[C]=O + O=S(=O)(NC1Cc2nonc21)C1CC[CH]O1	3.838
C-S	NC(=O)C1CC[CH]O1 + O=[S](=O)NC1Cc2nonc21	3.225
N-S	NC(=O)C1CCC([S](=O)=O)O1 + [NH]C1Cc2nonc21	3.245
C-N	[NH]S(=O)(=O)C1CCC(C(N)=O)O1 + [CH]1Cc2nonc21	3.782
N-H	[NH]C(=O)C1CCC(S(=O)(=O)NC2Cc3nonc32)O1 + [H]	4.997
C-H	NC(=O)[C]1CCC(S(=O)(=O)NC2Cc3nonc32)O1 + [H]	3.922
C-H	NC(=O)C1[CH]CC(S(=O)(=O)NC2Cc3nonc32)O1 + [H]	4.317
C-H	NC(=O)C1C[CH]C(S(=O)(=O)NC2Cc3nonc32)O1 + [H]	4.256
C-H	NC(=O)C1CC[C](S(=O)(=O)NC2Cc3nonc32)O1 + [H]	4.113
N-H	NC(=O)C1CCC(S(=O)(=O)[N]C2Cc3nonc32)O1 + [H]	4.566
C-H	NC(=O)C1CCC(S(=O)(=O)N[C]2Cc3nonc32)O1 + [H]	3.925
C-H	NC(=O)C1CCC(S(=O)(=O)NC2[CH]c3nonc32)O1 + [H]	4.108

O=C(O)CC(=O)Nc1cccc(O)c1:

bond	radicals formed	bond dissociation enthalpy (eV)
C-O	O=[C]CC(=O)Nc1cccc(O)c1 + [OH]	4.796
C-C	O=[C]O + [CH2]C(=O)Nc1cccc(O)c1	3.871
C-C	[CH2]C(=O)O + O=[C]Nc1cccc(O)c1	3.658
C-N	O=[C]CC(=O)O + [NH]c1cccc(O)c1	3.799
C-N	[NH]C(=O)CC(=O)O + Oc1c[c]ccc1	4.929
C-O	O=C(O)CC(=O)Nc1c[c]ccc1 + [OH]	4.865
O-H	[O]C(=O)CC(=O)Nc1cccc(O)c1 + [H]	4.860
C-H	O=C(O)[CH]C(=O)Nc1cccc(O)c1 + [H]	4.040
N-H	O=C(O)CC(=O)[N]c1cccc(O)c1 + [H]	4.286
C-H	O=C(O)CC(=O)Nc1[c]ccc(O)c1 + [H]	4.968
C-H	O=C(O)CC(=O)Nc1c[c]cc(O)c1 + [H]	4.896
C-H	O=C(O)CC(=O)Nc1cc[c]c(O)c1 + [H]	4.978
O-H	[O]c1cccc(NC(=O)CC(=O)O)c1 + [H]	3.839
C-H	O=C(O)CC(=O)Nc1[c]c(O)ccc1 + [H]	4.926